**Computed bond strengths (isolated molecules, 298.15 K, some bonds left out, from a machine-learned potential, ±0.02 eV)**

COC(=O)C(C)CCN(C)C

bond	radicals formed	bond dissociation enthalpy (eV)
C-H	[CH2]C(CCN(C)C)C(=O)OC + [H] (hydrogen atom)	4.442
C-O	C[O] (methoxy radical) + CC([C]=O)CCN(C)C	4.385
C-H	COC(=O)C(C)[CH]CN(C)C + [H] (hydrogen atom)	4.336
C-H	[CH2]OC(=O)C(C)CCN(C)C + [H] (hydrogen atom)	4.302
C-C	CO[C]=O + C[CH]CCN(C)C	4.071
C-H	COC(=O)C(C)C[CH]N(C)C + [H] (hydrogen atom)	4.046
C-H	[CH2]N(C)CCC(C)C(=O)OC + [H] (hydrogen atom)	3.999
C-O	[CH3] (methyl radical) + CC(CCN(C)C)C([O])=O	3.802
C-C	COC(=O)[CH]CCN(C)C + [CH3] (methyl radical)	3.672
C-C	C[CH]C(=O)OC + [CH2]CN(C)C	3.619
C-C	[CH2]C(C)C(=O)OC + [CH2]N(C)C	3.610
C-N	[CH2]CC(C)C(=O)OC + C[N]C	3.513
C-N	C[N]CCC(C)C(=O)OC + [CH3] (methyl radical)	3.418

COC(=O)C(C)CCNC(C)=O

bond	radicals formed	bond dissociation enthalpy (eV)
N-H	COC(=O)C(C)CC[N]C(C)=O + [H] (hydrogen atom)	4.651
C-H	[CH2]C(CCNC(C)=O)C(=O)OC + [H] (hydrogen atom)	4.414
C-O	C[O] (methoxy radical) + CC(=O)NCCC(C)[C]=O	4.352
C-H	COC(=O)C(C)[CH]CNC(C)=O + [H] (hydrogen atom)	4.350
C-H	[CH2]C(=O)NCCC(C)C(=O)OC + [H] (hydrogen atom)	4.263
C-N	[CH2]CC(C)C(=O)OC + CC([NH])=O	4.221
C-N	COC(=O)C(C)CC[NH] + C[C]=O (acetyl radical)	4.202
C-H	COC(=O)C(C)C[CH]NC(C)=O + [H] (hydrogen atom)	4.133
C-C	CO[C]=O + C[CH]CCNC(C)=O	4.058
C-H	COC(=O)[C](C)CCNC(C)=O + [H] (hydrogen atom)	3.902
C-C	COC(=O)C(C)CCN[C]=O + [CH3] (methyl radical)	3.837
C-O	[CH3] (methyl radical) + CC(=O)NCCC(C)C([O])=O	3.772
C-C	[CH2]C(C)C(=O)OC + [CH2]NC(C)=O	3.702
C-C	C[CH]C(=O)OC + [CH2]CNC(C)=O	3.653
C-C	COC(=O)[CH]CCNC(C)=O + [CH3] (methyl radical)	3.589

COC(=O)C(C)CCOC(C)=O

bond	radicals formed	bond dissociation enthalpy (eV)
C-H	[CH2]C(CCOC(C)=O)C(=O)OC + [H] (hydrogen atom)	4.424
C-O	C[O] (methoxy radical) + CC(=O)OCCC(C)[C]=O	4.358
C-O	COC(=O)C(C)CC[O] + C[C]=O (acetyl radical)	4.320
C-H	COC(=O)C(C)[CH]COC(C)=O + [H] (hydrogen atom)	4.315
C-H	[CH2]OC(=O)C(C)CCOC(C)=O + [H] (hydrogen atom)	4.309
C-H	[CH2]C(=O)OCCC(C)C(=O)OC + [H] (hydrogen atom)	4.270
C-H	COC(=O)C(C)C[CH]OC(C)=O + [H] (hydrogen atom)	4.232
C-C	COC(=O)C(C)CCO[C]=O + [CH3] (methyl radical)	4.074
C-C	CO[C]=O + C[CH]CCOC(C)=O	4.022
C-C	[CH2]C(C)C(=O)OC + [CH2]OC(C)=O	3.923
C-H	COC(=O)[C](C)CCOC(C)=O + [H] (hydrogen atom)	3.918
C-O	[CH2]CC(C)C(=O)OC + CC([O])=O	3.888
C-O	[CH3] (methyl radical) + CC(=O)OCCC(C)C([O])=O	3.768
C-C	C[CH]C(=O)OC + [CH2]COC(C)=O	3.621
C-C	COC(=O)[CH]CCOC(C)=O + [CH3] (methyl radical)	3.595

COC(=O)C(C)CCS

bond	radicals formed	bond dissociation enthalpy (eV)
C-H	[CH2]C(CCS)C(=O)OC + [H] (hydrogen atom)	4.434
C-O	C[O] (methoxy radical) + CC([C]=O)CCS	4.367
C-H	[CH2]OC(=O)C(C)CCS + [H] (hydrogen atom)	4.316
C-H	COC(=O)C(C)[CH]CS + [H] (hydrogen atom)	4.276
C-H	COC(=O)C(C)C[CH]S + [H] (hydrogen atom)	4.091
C-C	CO[C]=O + C[CH]CCS	4.024
C-H	COC(=O)[C](C)CCS + [H] (hydrogen atom)	3.942
C-O	[CH3] (methyl radical) + CC(CCS)C([O])=O	3.808
S-H	COC(=O)C(C)CC[S] + [H] (hydrogen atom)	3.770
C-C	[CH2]C(C)C(=O)OC + [CH2]S	3.666
C-C	COC(=O)[CH]CCS + [CH3] (methyl radical)	3.635
C-C	C[CH]C(=O)OC + [CH2]CS	3.549
C-S	[CH2]CC(C)C(=O)OC + [SH] (sulfanyl radical)	3.272